**Conformers (computed, gas phase, atoms numbered as in the SMILES, hydrogens last, machine-learned potential, ±0.4 kJ/mol)**

O=S(=O)(Nc1cccnc1)[C@H]1OCS[C@H]2C[C@@H]3NCC[C@H]3[C@@H]12

conformer	shape	energy above the lowest (kJ/mol)
1	O1-S2-N4-C5 55°; S2-N4-C5-C6 -65°; O1-S2-C11-O12 -39°	0.0
2	O1-S2-N4-C5 -59°; S2-N4-C5-C6 -119°; O1-S2-C11-O12 176°	2.5
3	O1-S2-N4-C5 -59°; S2-N4-C5-C6 -117°; O1-S2-C11-O12 174°	2.6
4	O1-S2-N4-C5 -173°; S2-N4-C5-C6 -63°; O1-S2-C11-O12 -175°	4.3
5	O1-S2-N4-C5 11°; S2-N4-C5-C6 42°; O1-S2-C11-O12 -43°	7.1

O=S(=O)(Nc1cccnc1)c1ccc[nH]1

conformer	shape	energy above the lowest (kJ/mol)
1	O1-S2-N4-C5 172°; S2-N4-C5-C6 71°; O1-S2-C11-C12 -30°	0.0
2	O1-S2-N4-C5 55°; S2-N4-C5-C6 -67°; O1-S2-C11-C12 -36°	1.3
3	O1-S2-N4-C5 167°; S2-N4-C5-C6 -108°; O1-S2-C11-C12 -32°	2.3
4	O1-S2-N4-C5 56°; S2-N4-C5-C6 114°; O1-S2-C11-C12 -35°	5.6
5	O1-S2-N4-C5 -170°; S2-N4-C5-C6 -80°; O1-S2-C11-C12 -43°	9.8

O=S(=O)(Nc1cccnc1)c1ccccc1[C@H](CO)c1ncco1

conformer	shape	energy above the lowest (kJ/mol)
1	O1-S2-N4-C5 178°; S2-N4-C5-C6 -70°; O1-S2-C11-C12 -143°; C15-C16-C17-C18 49°; C16-C17-C18-O19 176°; hydrogen bond N4-H···N21 2.08 Å	0.0
2	O1-S2-N4-C5 -175°; S2-N4-C5-C6 -61°; O1-S2-C11-C12 -149°; C15-C16-C17-C18 -101°; C16-C17-C18-O19 -83°; hydrogen bond N4-H···O19 1.82 Å; hydrogen bond O19-H···N21 2.05 Å	2.8
3	O1-S2-N4-C5 -180°; S2-N4-C5-C6 -67°; O1-S2-C11-C12 -148°; C15-C16-C17-C18 44°; C16-C17-C18-O19 59°; hydrogen bond N4-H···N21 2.05 Å	9.0
4	O1-S2-N4-C5 -52°; S2-N4-C5-C6 -110°; O1-S2-C11-C12 28°; C15-C16-C17-C18 -102°; C16-C17-C18-O19 66°; hydrogen bond N4-H···N21 1.98 Å	14.0

O=S(=O)(Nc1cccnc1)c1ccccn1

conformer	shape	energy above the lowest (kJ/mol)
1	O1-S2-N4-C5 173°; S2-N4-C5-C6 66°; O1-S2-C11-C12 117°	0.0
2	O1-S2-N4-C5 175°; S2-N4-C5-C6 66°; O1-S2-C11-C12 113°	0.1
3	O1-S2-N4-C5 56°; S2-N4-C5-C6 114°; O1-S2-C11-C12 18°	4.1
4	O1-S2-N4-C5 171°; S2-N4-C5-C6 -114°; O1-S2-C11-C12 118°	4.1

O=S(=O)(Nc1cccnc1)c1cocn1

conformer	shape	energy above the lowest (kJ/mol)
1	O1-S2-N4-C5 -55°; S2-N4-C5-C6 68°; O1-S2-C11-C12 -8°	0.0
2	O1-S2-N4-C5 -55°; S2-N4-C5-C6 -113°; O1-S2-C11-C12 -8°	3.7
3	O1-S2-N4-C5 150°; S2-N4-C5-C6 41°; O1-S2-C11-C12 -5°	9.3
4	O1-S2-N4-C5 -21°; S2-N4-C5-C6 -32°; O1-S2-C11-C12 -130°	9.3

O=S(=O)(Nc1cccnn1)[C@H]1CC[C@H]2CCCCN[C@H]2C1

conformer	shape	energy above the lowest (kJ/mol)
1	O1-S2-N4-C5 -170°; S2-N4-C5-C6 -52°; O1-S2-C11-C12 -72°	0.0
2	O1-S2-N4-C5 -172°; S2-N4-C5-C6 -51°; O1-S2-C11-C12 -72°	6.3
3	O1-S2-N4-C5 -171°; S2-N4-C5-C6 -52°; O1-S2-C11-C12 -72°	6.3
4	O1-S2-N4-C5 175°; S2-N4-C5-C6 -50°; O1-S2-C11-C12 172°	9.3
5	O1-S2-N4-C5 -163°; S2-N4-C5-C6 142°; O1-S2-C11-C12 -50°; S2 on C11 equatorial; C15 on C14 axial; N19 on C20 equatorial	10.6